Reaction enthalpies from bond strengths (computed, gas phase, 298.15 K, bond dissociation enthalpies in kJ/mol, ±2 kJ/mol)

[C-]#[N+]C (methyl isocyanide) + ClCl (chlorine) -> [C-]#[N+]CCl + Cl (hydrogen chloride); broken C-H in [C-]#[N+]C (methyl isocyanide) 400.8, Cl-Cl in ClCl (chlorine) 242.0; formed C-Cl in [C-]#[N+]CCl 307.0, H-Cl in Cl (hydrogen chloride) 431.1; ΔH 642.8 - 738.1 = -95.3 kJ/mol

CC(=O)Nc1csc(OC(C)=O)n1 + S (hydrogen sulfide) -> CC(=O)OS + CC(=O)Nc1cscn1; broken O-C in CC(=O)Nc1csc(OC(C)=O)n1 410.3, S-H in S (hydrogen sulfide) 380.5; formed O-S in CC(=O)OS 255.4, C-H in CC(=O)Nc1cscn1 470.9; ΔH 790.8 - 726.3 = 64.5 kJ/mol